Distorted molecules, calculated positions (bohr) and forces (hartree/bohr, ±0.00018). Atoms in the order of the SMILES, hydrogens last

Cl[C@@H](C[C@H]1CO1)C1CC1

Energy above the relaxed shape: 0.3078 hartree

20
positions, forces
Cl 4.624 0.854 0.956 -0.0100 -0.0052 0.0097
C 1.144 0.575 0.868 0.0246 -0.1996 0.0519
C 0.481 -1.432 -1.029 -0.0635 0.1328 -0.1236
C 1.309 -0.273 -3.863 0.1770 -0.0694 0.2762
C 0.326 -0.651 -5.951 -0.1746 -0.1163 -0.3237
O 0.189 1.644 -4.900 -0.0442 0.1159 -0.0125
C -0.109 -0.719 3.127 -0.1733 0.4317 -0.0755
C -0.496 1.757 5.334 -0.0475 -0.1612 0.0272
C -2.849 0.789 3.919 0.0833 -0.0076 -0.0283
H 0.786 2.154 0.153 -0.0513 0.1399 -0.0403
H 1.162 -3.074 -1.102 0.0848 -0.1295 0.0172
H -1.517 -2.154 -1.445 0.0085 0.0351 0.0206
H 3.420 -0.328 -4.144 -0.0125 0.0091 0.0223
H 1.322 -0.860 -7.945 -0.0072 0.0082 0.0471
H -1.762 -1.699 -6.515 0.0529 0.0270 0.0313
H 0.587 -2.039 3.655 0.1404 -0.2992 0.1247
H -0.024 0.886 7.270 -0.0138 0.0269 -0.0312
H 0.193 3.362 4.744 0.0416 0.0819 -0.0240
H -3.392 2.011 2.248 -0.0023 -0.0202 0.0269
H -4.137 -0.462 4.819 -0.0127 -0.0005 0.0041

CN(C)/C=C\O[Si](C)(C)C

Energy above the relaxed shape: 0.0170 hartree

27
positions, forces
C 1.288 -4.936 5.348 0.0478 0.0011 0.0296
N 1.374 -2.456 4.305 -0.0184 0.0229 0.0011
C -1.083 -1.276 4.445 -0.0081 0.0378 0.0033
C 2.626 -2.239 2.036 0.0305 -0.0164 -0.0239
C 2.457 -0.609 0.058 0.0395 -0.0457 0.0047
O 0.884 1.318 0.014 -0.0307 0.0402 -0.0104
Si -0.598 2.263 -2.586 0.0038 0.0073 -0.0196
C -2.283 5.329 -1.844 0.0232 -0.0472 0.0231
C -2.832 -0.259 -3.681 -0.0008 0.0117 0.0082
C 1.857 2.817 -5.163 -0.0189 -0.0112 0.0007
H 0.122 -6.219 4.378 -0.0191 -0.0187 -0.0166
H 3.271 -5.677 5.403 -0.0177 0.0017 -0.0021
H 0.703 -4.794 7.322 -0.0027 -0.0017 -0.0027
H -2.458 -2.149 3.188 -0.0037 -0.0056 -0.0023
H -1.021 0.782 3.907 0.0042 -0.0235 0.0046
H -1.816 -1.305 6.387 0.0040 -0.0057 -0.0048
H 4.152 -3.667 1.882 -0.0107 0.0120 -0.0030
H 3.849 -0.850 -1.552 -0.0187 0.0040 0.0218
H -3.234 5.976 -3.430 -0.0187 0.0158 -0.0285
H -3.549 4.925 -0.309 -0.0110 0.0017 0.0058
H -0.907 6.612 -1.160 0.0122 0.0180 0.0033
H -1.875 -2.017 -4.030 0.0050 -0.0090 0.0011
H -3.788 0.255 -5.409 -0.0012 0.0049 -0.0076
H -4.317 -0.546 -2.293 -0.0006 -0.0035 0.0039
H 0.996 3.584 -6.881 -0.0017 0.0010 0.0037
H 3.275 4.114 -4.542 0.0110 0.0087 0.0042
H 2.760 1.060 -5.751 0.0015 -0.0007 0.0027

CBN(C)C

Energy above the relaxed shape: 0.2459 hartree

15
positions, forces
C 0.681 4.201 0.767 -0.2539 -0.0713 -0.1691
B 1.303 1.886 -1.060 -0.0844 -0.0690 0.1151
N 0.219 -0.784 -0.206 -0.0352 0.0322 0.0028
C -2.038 -1.679 1.666 0.1513 0.2483 -0.0497
C 0.563 -3.042 -1.572 0.1256 -0.0203 -0.0150
H -1.447 3.946 1.913 0.0717 0.0087 -0.0293
H 1.927 4.986 1.562 0.1782 0.1060 0.1301
H 0.151 5.959 -0.899 0.0093 -0.0474 0.0453
H 2.469 1.575 -2.680 0.0466 0.0002 -0.0607
H -3.336 -2.359 0.826 -0.1717 -0.0846 -0.1075
H -1.295 -2.388 3.022 0.0945 -0.1267 0.1538
H -2.109 0.114 2.627 -0.0398 0.0177 -0.0031
H 2.297 -2.817 -2.857 -0.0325 0.0097 -0.0081
H -1.017 -3.797 -2.600 -0.0049 -0.0100 0.0034
H 1.977 -4.386 -0.414 -0.0548 0.0066 -0.0079

CN(C)CC(=O)O/N=C\B(O)O

Energy above the relaxed shape: 0.0056 hartree

23
positions, forces
C -0.708 2.746 2.269 0.0001 0.0007 -0.0006
N 0.565 0.307 2.400 -0.0027 -0.0015 0.0028
C 2.523 0.356 4.332 -0.0002 0.0001 0.0002
C -1.255 -1.686 2.925 -0.0231 0.0103 0.0334
C -2.960 -2.180 0.674 -0.0023 0.0006 0.0015
O -5.172 -2.610 0.738 0.0006 -0.0001 -0.0005
O -1.494 -2.046 -1.423 0.0003 0.0001 0.0009
N -2.784 -2.281 -3.774 -0.0002 -0.0002 -0.0002
C -1.375 -1.287 -5.471 0.0000 0.0001 0.0000
B 1.261 0.135 -5.183 -0.0001 -0.0001 -0.0003
O 2.296 0.794 -7.444 -0.0002 -0.0002 -0.0001
O 2.452 0.760 -3.021 0.0001 0.0001 0.0007
H -1.619 3.244 4.068 0.0002 -0.0006 -0.0002
H -2.150 2.709 0.799 0.0000 0.0000 0.0002
H 0.662 4.203 1.791 -0.0001 -0.0001 -0.0001
H 1.746 0.716 6.224 -0.0001 0.0001 -0.0003
H 3.513 -1.445 4.359 0.0001 -0.0002 -0.0001
H 3.874 1.842 3.890 0.0001 0.0000 -0.0001
H -0.233 -3.435 3.317 -0.0010 0.0008 0.0015
H -2.593 -1.226 4.712 0.0283 -0.0102 -0.0381
H -2.210 -1.455 -7.336 -0.0001 0.0000 -0.0001
H 3.875 1.659 -7.225 0.0002 0.0002 0.0001
H 1.664 0.214 -1.453 0.0001 0.0000 -0.0004